Bonds broken and formed, calculated (isolated molecules, 298.15 K, bond dissociation enthalpies in kJ/mol, machine-learned potential, ±1.9 kJ/mol)

OC1COCOC1 + Cl -> ClC1COCOC1 + O: ΔH -7 kJ/mol
  broken: C-O in OC1COCOC1 413, Cl-H in Cl 431
  formed: C-Cl in ClC1COCOC1 355, O-H in O 496